Bonds broken and formed, computed (isolated molecules, 298.15 K, bond dissociation enthalpies in kJ/mol, from a machine-learned potential, ±2 kJ/mol)

C#Cc1cc(Br)nc(Br)n1 + N -> C#CN + Brc1ccnc(Br)n1
Broken: C-C in C#Cc1cc(Br)nc(Br)n1 556.3, N-H in N 448.6
Formed: C-N in C#CN 505.5, C-H in Brc1ccnc(Br)n1 452.2
ΔH = 1004.9 - 957.7 = 47.2 kJ/mol